**Geometry (calculated, isolated molecules, Å, at the energy minimum)**

**COC(=O)[C@H]1C[C@H](C)OC1=O, C7H10O4**

21
C7H10O4
C -0.687 -3.497 1.050
O -0.337 -2.159 1.430
C 0.007 -1.368 0.414
O 0.086 -1.728 -0.734
C 0.258 0.049 0.881
C 1.109 0.841 -0.098
C 0.074 1.445 -1.043
C 0.446 2.783 -1.626
O -1.112 1.610 -0.227
C -1.079 0.802 0.851
O -1.974 0.719 1.638
H 0.161 -3.989 0.583
H -0.964 -3.995 1.972
H -1.521 -3.480 0.355
H 0.617 0.030 1.905
H 1.828 0.225 -0.632
H 1.635 1.637 0.429
H -0.177 0.731 -1.826
H 1.344 2.679 -2.234
H -0.354 3.167 -2.255
H 0.642 3.500 -0.831

Rotational constants (GHz): 2.145, 0.761, 0.634

**COC(=O)[C@H]1C[C@@H](C)OC1=O, C7H10O4**

21
C7H10O4
C 0.259 -0.108 3.848
O 0.250 0.580 2.589
C 0.250 -0.222 1.524
O 0.320 -1.423 1.574
C 0.127 0.566 0.244
C 0.786 -0.071 -0.966
C -0.107 0.393 -2.111
C -0.189 -0.552 -3.280
O -1.422 0.517 -1.520
C -1.342 0.641 -0.179
O -2.296 0.784 0.524
H -0.631 -0.725 3.937
H 0.267 0.669 4.602
H 1.142 -0.735 3.926
H 0.461 1.590 0.417
H 1.822 0.225 -1.105
H 0.735 -1.156 -0.866
H 0.184 1.391 -2.444
H 0.793 -0.649 -3.742
H -0.519 -1.534 -2.945
H -0.888 -0.182 -4.028

Rotational constants (GHz): 2.414, 0.686, 0.594